# Computed geometry and vibrations (gas phase, Å, at the energy minimum)

## COC(=O)N1CCC[C@@H]2CC[C@H](N)O[C@@H]21, C10H18N2O3

33
COC(=O)N1CCC[C@@H]2CC[C@H](N)O[C@@H]21 C10H18N2O3
C 1.208 -3.009 -3.299
O 0.915 -1.711 -2.781
C 0.284 -1.735 -1.590
O 0.007 -2.760 -1.008
N -0.033 -0.476 -1.157
C 0.541 0.724 -1.766
C -0.416 1.893 -1.606
C -0.779 2.097 -0.142
C -1.379 0.819 0.433
C -1.699 0.916 1.925
C -0.438 0.903 2.786
C 0.449 -0.268 2.411
N 1.664 -0.257 3.157
O 0.734 -0.219 1.006
C -0.443 -0.364 0.216
H 1.719 -2.834 -4.240
H 1.847 -3.558 -2.612
H 0.292 -3.572 -3.459
H 0.727 0.516 -2.813
H 1.497 0.955 -1.287
H 0.050 2.789 -2.018
H -1.320 1.694 -2.186
H 0.118 2.369 0.417
H -1.493 2.916 -0.031
H -2.302 0.598 -0.112
H -2.323 0.063 2.207
H -2.285 1.814 2.121
H 0.137 1.821 2.646
H -0.694 0.834 3.843
H -0.072 -1.213 2.611
H 2.180 0.591 2.962
H 2.247 -1.037 2.882
H -0.941 -1.298 0.485

Vibrational wavenumbers, cm⁻¹: 39, 74, 102, 130, 142, 156, 172, 211, 226, 283, 295, 315, 339, 347, 360, 399, 440, 465, 515, 535, 546, 589, 694, 718, 790, 811, 841, 854, 858, 891, 924, 929, 948, 986, 1009, 1023, 1034, 1049, 1073, 1103, 1114, 1128, 1162, 1189, 1190, 1197, 1207, 1225, 1230, 1250, 1296, 1298, 1306, 1331, 1344, 1353, 1372, 1380, 1386, 1394, 1400, 1405, 1419, 1452, 1458, 1486, 1488, 1489, 1494, 1496, 1500, 1513, 1515, 1671, 1773, 2997, 3023, 3024, 3035, 3036, 3038, 3044, 3062, 3066, 3078, 3083, 3093, 3104, 3149, 3160, 3174, 3507, 3594
Zero-point energy: 182.1 kcal/mol
Entropy at 298.15 K (vibrations below 60 cm^-1 counted as 60): 488.3 J/(mol K)
Rotational constants (GHz): 0.963, 0.434, 0.350

## CC(=O)c1cc(Cc2ccccc2)oc1[N+](=O)[O-], C13H11NO4

29
CC(=O)c1cc(Cc2ccccc2)oc1[N+](=O)[O-] C13H11NO4
C 2.992 0.319 3.340
C 2.501 -0.112 1.988
O 3.255 -0.218 1.044
C 1.048 -0.350 1.729
C 0.475 -0.140 0.434
C -0.850 -0.418 0.534
C -1.984 -0.389 -0.431
C -1.535 0.078 -1.789
C -1.586 1.429 -2.124
C -1.138 1.867 -3.365
C -0.630 0.954 -4.283
C -0.573 -0.396 -3.955
C -1.023 -0.831 -2.714
O -1.154 -0.802 1.807
C -0.005 -0.752 2.501
N -0.107 -1.186 3.862
O 0.951 -1.382 4.451
O -1.223 -1.328 4.332
H 3.885 0.919 3.195
H 3.244 -0.561 3.928
H 2.237 0.875 3.890
H 1.008 0.183 -0.442
H -2.418 -1.388 -0.493
H -2.761 0.270 -0.038
H -1.981 2.141 -1.411
H -1.187 2.917 -3.616
H -0.283 1.292 -5.249
H -0.181 -1.111 -4.665
H -0.977 -1.882 -2.460

Vibrational wavenumbers, cm⁻¹: 19, 21, 36, 46, 55, 113, 146, 153, 172, 199, 235, 265, 310, 332, 361, 407, 410, 454, 496, 552, 583, 611, 621, 630, 657, 681, 710, 718, 761, 787, 837, 845, 857, 861, 933, 943, 988, 992, 993, 1008, 1020, 1044, 1050, 1068, 1102, 1143, 1174, 1197, 1200, 1201, 1231, 1244, 1278, 1333, 1355, 1363, 1383, 1402, 1426, 1468, 1484, 1485, 1490, 1536, 1575, 1597, 1636, 1645, 1656, 1740, 3044, 3063, 3086, 3146, 3163, 3174, 3174, 3189, 3200, 3210, 3276
Zero-point energy: 137.3 kcal/mol
Entropy at 298.15 K (vibrations below 60 cm^-1 counted as 60): 535.9 J/(mol K)
Rotational constants (GHz): 0.827, 0.221, 0.188

## C=C(C)CSSCS, C5H10S3

18
C=C(C)CSSCS C5H10S3
C 1.209 0.592 -1.142
C -0.125 0.606 -1.072
C -0.985 -0.422 -1.742
C -0.830 1.659 -0.280
S -1.587 1.025 1.262
S 0.031 0.466 2.354
C 0.238 -1.276 1.880
S 1.727 -1.923 2.658
H 1.802 1.348 -0.647
H 1.732 -0.171 -1.702
H -1.629 -0.919 -1.015
H -1.640 0.049 -2.478
H -0.382 -1.173 -2.249
H -1.683 2.065 -0.829
H -0.163 2.475 -0.013
H -0.593 -1.863 2.263
H 0.291 -1.361 0.799
H 2.586 -1.178 1.952

Vibrational wavenumbers, cm⁻¹: 35, 52, 85, 121, 148, 180, 195, 228, 250, 292, 384, 417, 509, 529, 657, 705, 757, 769, 791, 830, 902, 919, 978, 998, 1030, 1068, 1159, 1174, 1223, 1249, 1325, 1414, 1444, 1451, 1466, 1488, 1504, 1698, 2700, 3030, 3042, 3086, 3091, 3121, 3129, 3142, 3160, 3233
Zero-point energy: 87.4 kcal/mol
Entropy at 298.15 K (vibrations below 60 cm^-1 counted as 60): 440.7 J/(mol K)
Rotational constants (GHz): 1.610, 0.771, 0.611

## CP(C)/C=C\C=C/C1CC1, C9H15P

25
CP(C)/C=C\C=C/C1CC1 C9H15P
C -1.230 3.737 0.532
P -0.166 2.687 -0.540
C 1.363 3.709 -0.481
C 0.304 1.439 0.693
C 0.207 0.106 0.527
C -0.292 -0.560 -0.663
C -0.373 -1.892 -0.826
C 0.017 -2.936 0.132
C 0.584 -4.226 -0.416
C -0.793 -4.212 0.167
H -0.746 3.966 1.483
H -2.170 3.224 0.727
H -1.451 4.670 0.015
H 2.181 3.170 -0.957
H 1.646 3.955 0.543
H 1.196 4.634 -1.034
H 0.695 1.807 1.640
H 0.525 -0.527 1.347
H -0.620 0.077 -1.474
H -0.770 -2.262 -1.767
H 0.420 -2.611 1.079
H 0.678 -4.300 -1.489
H 1.372 -4.702 0.146
H -0.946 -4.677 1.128
H -1.630 -4.278 -0.512

Vibrational wavenumbers, cm⁻¹: 19, 48, 57, 93, 157, 177, 204, 218, 222, 252, 278, 316, 393, 478, 524, 675, 693, 722, 730, 733, 777, 813, 829, 833, 862, 890, 915, 924, 965, 968, 983, 1015, 1043, 1054, 1077, 1127, 1169, 1205, 1218, 1247, 1290, 1313, 1327, 1342, 1389, 1460, 1466, 1467, 1474, 1476, 1482, 1511, 1613, 1689, 3023, 3025, 3101, 3111, 3111, 3129, 3129, 3136, 3146, 3150, 3155, 3181, 3195, 3233, 3247
Zero-point energy: 134.8 kcal/mol
Entropy at 298.15 K (vibrations below 60 cm^-1 counted as 60): 463.0 J/(mol K)
Rotational constants (GHz): 3.655, 0.361, 0.353

## CP(C)/C=C\C=C\C1CC1, C9H15P

25
CP(C)/C=C\C=C\C1CC1 C9H15P
C -2.535 -0.779 2.485
P -1.702 -1.230 0.909
C -1.981 -3.047 0.970
C 0.016 -1.206 1.497
C 1.035 -0.578 0.880
C 0.942 0.187 -0.351
C 2.007 0.780 -0.909
C 1.992 1.608 -2.132
C 1.700 3.088 -2.021
C 0.718 2.168 -2.689
H -2.370 0.276 2.698
H -2.166 -1.374 3.322
H -3.608 -0.943 2.382
H -1.428 -3.529 0.166
H -3.042 -3.252 0.827
H -1.664 -3.472 1.925
H 0.232 -1.746 2.416
H 2.024 -0.636 1.325
H -0.033 0.262 -0.817
H 2.974 0.665 -0.426
H 2.755 1.355 -2.857
H 1.442 3.458 -1.040
H 2.271 3.765 -2.637
H -0.200 1.957 -2.163
H 0.623 2.221 -3.762

Vibrational wavenumbers, cm⁻¹: 24, 38, 73, 100, 156, 190, 197, 214, 220, 234, 288, 319, 371, 478, 551, 581, 688, 722, 735, 740, 784, 827, 829, 836, 872, 891, 917, 930, 968, 978, 1018, 1025, 1050, 1080, 1093, 1128, 1137, 1204, 1225, 1235, 1291, 1314, 1327, 1333, 1395, 1412, 1467, 1467, 1472, 1476, 1482, 1515, 1618, 1696, 3022, 3024, 3102, 3110, 3110, 3127, 3129, 3130, 3136, 3146, 3152, 3157, 3177, 3235, 3248
Zero-point energy: 134.7 kcal/mol
Entropy at 298.15 K (vibrations below 60 cm^-1 counted as 60): 461.9 J/(mol K)
Rotational constants (GHz): 2.473, 0.417, 0.402

## FC(F)COCOCS, C4H8F2O2S

17
FC(F)COCOCS C4H8F2O2S
F 1.602 0.244 -3.393
C 1.164 -0.570 -2.399
F 2.255 -0.967 -1.691
C 0.218 0.201 -1.514
O -0.355 -0.657 -0.548
C 0.286 -0.615 0.703
O 0.101 0.616 1.348
C -1.236 0.877 1.706
S -1.864 -0.142 3.068
H 0.713 -1.456 -2.842
H -0.585 0.597 -2.134
H 0.751 1.034 -1.053
H -0.153 -1.427 1.281
H 1.362 -0.734 0.606
H -1.278 1.924 1.984
H -1.912 0.690 0.872
H -1.070 0.384 4.007

Vibrational wavenumbers, cm⁻¹: 39, 42, 65, 85, 176, 208, 263, 292, 370, 440, 473, 499, 582, 619, 701, 815, 910, 945, 972, 1054, 1079, 1116, 1135, 1160, 1177, 1208, 1292, 1310, 1345, 1352, 1354, 1407, 1436, 1456, 1486, 1501, 1530, 2708, 3062, 3070, 3076, 3110, 3128, 3142, 3160
Zero-point energy: 80.6 kcal/mol
Entropy at 298.15 K (vibrations below 60 cm^-1 counted as 60): 424.5 J/(mol K)
Rotational constants (GHz): 4.559, 0.471, 0.458